Torsional energies (calculated, gas phase, the rest relaxed at each angle, atoms numbered as in the SMILES, hydrogens last, from a machine-learned potential, ±0.4 kJ/mol)

CC#C/C=C(/C)c1ccco1

| C4-C5-C7-C8 angle (degrees) | energy (kJ/mol) |
| --- | --- |
| 0 | 0 |
| 30 | 3 |
| 60 | 13 |
| 90 | 23 |
| 120 | 19 |
| 150 | 10 |
| 180 | 6 |
| 210 | 10 |
| 240 | 19 |
| 270 | 23 |
| 300 | 13 |
| 330 | 3 |

CCC(C)(C)O

| C1-C2-C3-C4 angle (degrees) | energy (kJ/mol) |
| --- | --- |
| 0 | 21 |
| 30 | 9 |
| 60 | 0 |
| 90 | 7 |
| 120 | 18 |
| 150 | 8 |
| 180 | 0 |
| 210 | 8 |
| 240 | 18 |
| 270 | 7 |
| 300 | 0 |
| 330 | 9 |